Geometry (calculated, isolated molecules, Å, at the energy minimum)

36
C17H16N2O
N -0.972 -0.047 0.450
H 1.878 2.791 -0.405
H 0.835 3.620 -1.531
H 1.524 3.026 2.091
C -0.653 1.092 2.874
H 0.233 -0.210 -1.739
C 0.099 -3.126 -2.712
C 1.408 -2.833 -2.345
C 0.728 0.768 -1.654
C -1.965 -1.970 1.510
H 0.934 -2.401 0.984
C -0.177 1.779 1.763
H -0.573 1.536 3.861
H -2.705 -2.169 2.273
H -0.140 -3.331 -3.746
C 0.022 1.787 -0.771
H 0.854 4.847 0.613
C 0.701 -2.599 -0.054
C -0.620 -2.879 -0.414
N -1.232 -0.105 2.812
C -1.689 -2.917 0.602
H 2.189 -2.805 -3.092
C 1.707 -2.577 -1.011
H 0.017 3.684 2.698
C -0.382 1.146 0.537
C 0.310 3.905 0.556
C 0.838 3.061 -0.597
H -1.923 -3.391 -2.040
H -0.743 4.148 0.392
H -2.285 -3.822 0.630
O 1.763 1.007 -2.228
H 2.724 -2.357 -0.718
C -0.906 -3.161 -1.750
C 0.460 3.137 1.864
H -0.917 2.007 -1.295
C -1.342 -0.639 1.588
SMILES: O=C[C@@H]1CCCc2cnc(/C=C\c3ccccc3)nc21

20
C6H8F3NOS
S -0.495 -0.817 -1.372
H -1.536 1.308 2.184
H 2.369 -1.604 -0.293
N -0.475 1.373 0.370
C -1.163 0.625 1.426
C 1.024 -0.295 0.886
F -1.330 -0.431 -3.758
C 0.381 0.447 -0.296
F 0.537 0.563 -3.345
C 1.630 -1.629 0.526
H 0.312 0.006 2.913
H -1.098 1.862 -0.256
C -0.079 -0.327 1.955
H 1.096 0.939 -0.950
F -1.291 1.373 -2.576
O 1.368 -2.664 1.087
H -0.452 -1.341 2.082
H 1.854 0.337 1.213
H -2.006 0.053 1.028
C -0.646 0.221 -2.824
SMILES: O=C[C@@H]1CCN[C@@H]1SC(F)(F)F

29
C10H15NO3
C 1.610 -0.929 0.487
C -2.090 1.024 -0.274
H -0.421 -2.103 -1.877
H -1.718 0.293 -2.278
H 2.946 -0.222 3.283
H 2.549 -0.760 -0.038
C -0.673 2.078 -2.070
C 0.694 0.280 0.218
H 0.061 1.950 -2.891
N -0.247 0.466 1.314
H -0.660 -0.422 1.578
C 0.868 -2.153 -0.090
H -2.654 0.113 -0.062
H -2.809 1.805 -0.522
H -1.958 1.530 1.823
C -1.168 0.785 -1.465
C 0.029 -0.107 -1.113
H 0.520 -2.795 0.716
O -1.020 3.182 -1.734
O 1.412 -1.803 2.731
O 2.856 -0.140 2.326
H 0.784 -0.021 -1.904
H -1.239 -1.697 -0.382
C -0.299 -1.590 -0.924
H -0.819 2.390 0.801
C -1.294 1.422 0.966
H 1.272 1.203 0.130
H 1.545 -2.741 -0.706
C 1.923 -1.037 1.956
SMILES: O=C[C@@H]1CCN[C@@H]2[C@H]1CC[C@@H]2C(=O)O